Calculated positions (Å), relaxed molecules. Atoms in the order of the SMILES, hydrogens last

atom x y z
C1 0.414 -2.993 0.445
C2 0.538 -2.317 -0.696
C3 -0.024 -0.948 -0.986
C4 1.047 0.025 -1.443
C5 2.382 -0.119 -1.074
C6 3.332 0.821 -1.471
C7 2.955 1.912 -2.242
C8 1.623 2.062 -2.618
C9 0.679 1.124 -2.221
C10 -0.827 -0.395 0.172
C11 -2.204 -0.609 0.225
C12 -2.962 -0.143 1.289
C13 -2.316 0.539 2.308
N14 -3.106 1.040 3.438
O15 -2.511 1.628 4.329
O16 -4.312 0.839 3.421
C17 -0.949 0.768 2.292
C18 -0.211 0.297 1.215
H19 -0.124 -2.592 1.293
H20 0.849 -3.976 0.551
H21 1.091 -2.762 -1.517
H22 -0.718 -1.066 -1.826
H23 2.683 -0.966 -0.472
H24 4.365 0.695 -1.177
H25 3.691 2.642 -2.549
H26 1.322 2.908 -3.220
H27 -0.357 1.246 -2.512
H28 -2.690 -1.148 -0.579
H29 -4.029 -0.296 1.341
H30 -0.488 1.306 3.105
H31 0.855 0.478 1.180

Bonds of each atom but hydrogen, with their lengths:
C1: C2 1.332, H19 1.081, H20 1.080
C2: C1 1.332, C3 1.508, H21 1.085
C3: C2 1.508, C4 1.517, C10 1.514, H22 1.096
C4: C3 1.517, C5 1.393, C9 1.396
C5: C4 1.393, C6 1.394, H23 1.082
C6: C5 1.394, C7 1.388, H24 1.081
C7: C6 1.388, C8 1.392, H25 1.081
C8: C7 1.392, C9 1.389, H26 1.081
C9: C4 1.396, C8 1.389, H27 1.083
C10: C3 1.514, C11 1.395, C18 1.395
C11: C10 1.395, C12 1.387, H28 1.083
C12: C11 1.387, C13 1.386, H29 1.079
C13: C12 1.386, N14 1.467, C17 1.386
N14: C13 1.467, O15 1.222, O16 1.223
O15: N14 1.222
O16: N14 1.223
C17: C13 1.386, C18 1.388, H30 1.078
C18: C10 1.395, C17 1.388, H31 1.082

Double bonds: C1=C2, N14=O15
Aromatic bonds: C4:C5, C4:C9, C5:C6, C6:C7, C7:C8, C8:C9, C10:C11, C10:C18, C11:C12, C12:C13, C13:C17, C17:C18

SMILES: C=C[C@H](c1ccccc1)c1ccc([N+](=O)[O-])cc1

atom x y z
N1 0.372 -1.388 -0.836
C2 -0.435 -0.913 0.277
C3 -0.587 0.595 0.232
Br4 -1.589 1.092 -1.387
C5 0.714 1.356 0.175
Br6 1.659 1.159 1.870
H7 0.665 -2.342 -0.680
H8 -0.164 -1.370 -1.693
H9 -1.433 -1.358 0.332
H10 0.087 -1.151 1.205
H11 -1.210 0.943 1.051
H12 1.369 0.956 -0.591
H13 0.555 2.420 0.046

Bonds of each atom but hydrogen, with their lengths:
N1: C2 1.455, H7 1.010, H8 1.011
C2: N1 1.455, C3 1.516, H9 1.094, H10 1.091
C3: C2 1.516, Br4 1.968, C5 1.508, H11 1.086
Br4: C3 1.968
C5: C3 1.508, Br6 1.951, H12 1.084, H13 1.084
Br6: C5 1.951

SMILES: NC[C@H](Br)CBr

atom x y z
C1 -1.029 1.440 4.254
C2 -1.098 1.851 2.817
O3 -1.868 1.420 1.999
O4 -0.160 2.791 2.545
C5 -0.084 3.253 1.201
O6 0.846 2.521 0.465
C7 0.380 1.376 -0.115
C8 1.225 0.524 -0.699
C9 0.818 -0.713 -1.362
C10 1.739 -1.375 -2.182
C11 1.405 -2.547 -2.842
C12 0.128 -3.085 -2.691
C13 -0.229 -4.295 -3.370
N14 -0.519 -5.273 -3.921
C15 -0.803 -2.444 -1.867
C16 -0.457 -1.276 -1.210
H17 -0.064 0.972 4.442
H18 -1.830 0.744 4.471
H19 -1.099 2.318 4.892
H20 -1.071 3.216 0.747
H21 0.299 4.264 1.268
H22 -0.691 1.234 -0.068
H23 2.279 0.769 -0.701
H24 2.729 -0.959 -2.304
H25 2.124 -3.045 -3.474
H26 -1.787 -2.870 -1.741
H27 -1.182 -0.810 -0.557

Bonds of each atom but hydrogen, with their lengths:
C1: C2 1.496, H17 1.089, H18 1.083, H19 1.088
C2: C1 1.496, O3 1.203, O4 1.356
O3: C2 1.203
O4: C2 1.356, C5 1.423
C5: O4 1.423, O6 1.394, H20 1.087, H21 1.083
O6: C5 1.394, C7 1.365
C7: O6 1.365, C8 1.335, H22 1.081
C8: C7 1.335, C9 1.461, H23 1.082
C9: C8 1.461, C10 1.400, C16 1.402
C10: C9 1.400, C11 1.386, H24 1.081
C11: C10 1.386, C12 1.394, H25 1.079
C12: C11 1.394, C13 1.433, C15 1.399
C13: C12 1.433, N14 1.159
N14: C13 1.159
C15: C12 1.399, C16 1.384, H26 1.080
C16: C9 1.402, C15 1.384, H27 1.081

Double bonds: C2=O3, C7=C8
Triple bond: C13#N14
Aromatic bonds: C9:C10, C9:C16, C10:C11, C11:C12, C12:C15, C15:C16

SMILES: CC(=O)OCO/C=C/c1ccc(C#N)cc1

atom x y z
C1 -3.488 -0.356 1.348
S2 -2.435 -1.469 0.412
O3 -1.382 -1.934 1.354
C4 -1.712 -0.195 -0.646
C5 -0.759 -0.778 -1.683
C6 0.564 -1.307 -1.111
C7 1.359 -0.232 -0.419
C8 2.072 0.709 -1.161
C9 2.776 1.733 -0.540
C10 2.765 1.813 0.845
Cl11 3.638 3.089 1.631
C12 2.070 0.887 1.609
C13 1.368 -0.130 0.972
H14 -3.965 -0.955 2.119
H15 -4.240 0.076 0.692
H16 -2.868 0.415 1.802
H17 -2.556 0.296 -1.135
H18 -1.212 0.520 0.011
H19 -0.538 0.009 -2.408
H20 -1.265 -1.577 -2.229
H21 0.364 -2.117 -0.412
H22 1.148 -1.716 -1.936
H23 2.083 0.642 -2.242
H24 3.332 2.458 -1.117
H25 2.078 0.965 2.687
H26 0.803 -0.847 1.555

Bonds of each atom but hydrogen, with their lengths:
C1: S2 1.795, H14 1.087, H15 1.087, H16 1.089
S2: C1 1.795, O3 1.487, C4 1.807
O3: S2 1.487
C4: S2 1.807, C5 1.524, H17 1.092, H18 1.092
C5: C4 1.524, C6 1.535, H19 1.093, H20 1.092
C6: C5 1.535, C7 1.505, H21 1.088, H22 1.090
C7: C6 1.505, C8 1.394, C13 1.395
C8: C7 1.394, C9 1.389, H23 1.083
C9: C8 1.389, C10 1.387, H24 1.081
C10: C9 1.387, Cl11 1.734, C12 1.387
Cl11: C10 1.734
C12: C10 1.387, C13 1.390, H25 1.081
C13: C7 1.395, C12 1.390, H26 1.083

Double bond: S2=O3
Aromatic bonds: C7:C8, C7:C13, C8:C9, C9:C10, C10:C12, C12:C13

SMILES: C[S@](=O)CCCc1ccc(Cl)cc1